**Calculated reaction thermochemistry (isolated molecules, 298.15 K, from a machine-learned potential, ±3 kJ/mol)**

reaction: type; heat of reaction (kJ/mol); Gibbs energy of reaction (kJ/mol)
COCC1=NNCC1 + chlorine, ClCl → COCC1=NNC(Cl)C1 + hydrogen chloride, Cl: chlorination of a saturated carbon; -146; -143
COCC1=NNCC1 + hydrogen, [H][H] → COCC1CCNN1: hydrogenation of the C=N bond; -53; -16
COCC1=NNCC1 + methane, C → CC1=NNCC1 + dimethyl ether, COC: exchange of groups with methane; 17; 11
COCC1=NNCC1 + chlorine, ClCl → COCC1=NNCC1Cl + hydrogen chloride, Cl: chlorination of a saturated carbon; -123; -121
COc1ccc(C2=NNCC2)cc1 + chlorine, ClCl → COc1ccc(C2=NNCC2)cc1Cl + hydrogen chloride, Cl: chlorination of the aromatic ring; -115; -113
COc1ccc(C2=NNCC2)cc1 + nitric acid, O[N+](=O)[O-] → COc1ccc(C2=NNCC2)c([N+](=O)[O-])c1 + water, O: nitration of the aromatic ring with nitric acid; -109; -102
COc1ccc(C2=NNCC2)cc1 + chlorine, ClCl → COc1ccc(C2=NNC(Cl)C2)cc1 + hydrogen chloride, Cl: chlorination of a saturated carbon; -144; -140
COc1ccc(C2=NNCC2)cc1 + chlorine, ClCl → COc1ccc(C2=NNCC2Cl)cc1 + hydrogen chloride, Cl: chlorination of a saturated carbon; -122; -118
CP(C)C1=NNCC1 + hydrogen, [H][H] → CP(C)C1CCNN1: hydrogenation of the C=N bond; -47; -11
CP(C)C1=NNCC1 + chlorine, ClCl → CP(C)C1=NNCC1Cl + hydrogen chloride, Cl: chlorination of a saturated carbon; -121; -117
CP(C)C1=NNCC1 + chlorine, ClCl → CP(C)C1=NNC(Cl)C1 + hydrogen chloride, Cl: chlorination of a saturated carbon; -145; -143
CS(=O)(=O)C1=NNCC1 + chlorine, ClCl → O=S(=O)(CCl)C1=NNCC1 + hydrogen chloride, Cl: chlorination of a saturated carbon; -91; -89
CS(=O)(=O)C1=NNCC1 + chlorine, ClCl → CS(=O)(=O)C1=NNCC1Cl + hydrogen chloride, Cl: chlorination of a saturated carbon; -113; -109
CS(=O)(=O)C1=NNCC1 + hydrogen, [H][H] → CS(=O)(=O)C1CCNN1: hydrogenation of the C=N bond; -83; -44